Tautomeric equilibria (calculated, gas phase, 298.15 K, ±1.4 kJ/mol)

| tautomer A | tautomer B | ΔH (A to B) (kJ/mol) | ΔG (A to B) (kJ/mol) |
| --- | --- | --- | --- |
| CNC(=O)COO | CN=C(O)COO | 59.0 | 64.5 |